## Bond lengths and angles of C=C[C@H](O/C=C/C(F)(F)F)[C@@H]1CO1, computed (isolated molecules, atoms numbered as in the SMILES, hydrogens last)

| bond | length (Å) |
| --- | --- |
| C1=C2 | 1.330 |
| C2-C3 | 1.501 |
| C3-O4 | 1.422 |
| O4-C5 | 1.347 |
| C5=C6 | 1.333 |
| C6-C7 | 1.483 |
| C7-F8 | 1.341 |
| C7-F9 | 1.343 |
| C7-F10 | 1.339 |
| C3-C11 | 1.509 |
| C11-C12 | 1.461 |
| C12-O13 | 1.429 |
| O13-C11 | 1.428 |

| angle | value (degrees) |
| --- | --- |
| C1-C2-C3 | 125.0 |
| C2-C3-O4 | 107.8 |
| C2-C3-C11 | 109.6 |
| O4-C3-C11 | 111.7 |
| C3-O4-C5 | 118.8 |
| O4-C5-C6 | 128.0 |
| C5-C6-C7 | 120.3 |
| C6-C7-F8 | 111.6 |
| C6-C7-F9 | 111.5 |
| C6-C7-F10 | 113.2 |
| F8-C7-F9 | 106.2 |
| F8-C7-F10 | 107.0 |
| F9-C7-F10 | 106.9 |
| C3-C11-C12 | 120.0 |